Electron affinities of radicals, computed (isolated molecules, 298.15 K, machine-learned potential, ±1.9 kJ/mol)

radical: anion | electron affinity (kJ/mol)
[O-][O+]=C[CH]F: [O-][O+]=C[CH-]F | 191.8
C[C]1CCCCC1=O: C[C-]1CCCCC1=O | 141.0
CC1CCC[CH]C1=O: CC1CCC[CH-]C1=O | 154.4
CCCCOP([O])(=O)O: CCCCOP(=O)([O-])O | 422.7
[NH]CCC=NCF: [NH-]CCC=NCF | 105.2
[CH2]C(=O)SCS(C)=O: [CH2-]C(=O)SCS(C)=O | 268.3
CC(=O)S[CH]S(C)=O: CC(=O)S[CH-]S(C)=O | 210.7
[O]C(=O)C1C=C1: O=C([O-])C1C=C1 | 312.7
O=C(O)[C]1C=C1: O=C(O)[C-]1C=C1 | 80.5
C=Cc1cnc([O])cn1: C=Cc1cnc([O-])cn1 | 287.4
[CH2]S(=O)(=O)C#[N+][O-]: [CH2-]S(=O)(=O)C#[N+][O-] | 320.6